Computed bonds broken and formed (isolated molecules, 298.15 K, bond dissociation enthalpies in kJ/mol, from a machine-learned potential, ±3 kJ/mol):

C=CCN(C)C(=O)CCc1ccccc1 + chloromethane (CCl) -> methane (C) + C=CCN(C)C(=O)CCc1ccc(Cl)cc1; broken H-C in C=CCN(C)C(=O)CCc1ccccc1 467.3, C-Cl in chloromethane (CCl) 349.7; formed H-C in methane (C) 438.0, C-Cl in C=CCN(C)C(=O)CCc1ccc(Cl)cc1 404.4; ΔH 817.0 - 842.4 = -25.4 kJ/mol